**Reaction energies, computed (isolated molecules, 298.15 K, machine-learned potential, ±0.7 kcal/mol)**

reaction	type	ΔH (kcal/mol)
COC=Cc1cccc(Cc2ccccc2)c1 + ClCl ⇌ COC=Cc1cccc(C(Cl)c2ccccc2)c1 + Cl	chlorination of a saturated carbon	-28.2
COC=Cc1cccc(Cc2ccccc2)c1 + O[N+](=O)[O-] ⇌ COC=Cc1cc(Cc2ccccc2)ccc1[N+](=O)[O-] + O	nitration of the aromatic ring with nitric acid	-28.4
CS(=O)(=O)C1CCC(C(=O)O)CC1S + CN ⇌ CNC(=O)C1CCC(S(C)(=O)=O)C(S)C1 + O	condensation of the acid with methylamine	-4.8
CS(=O)(=O)C1CCC(C(=O)O)CC1S ⇌ CS(=O)(=O)C1CCCCC1S + O=C=O	loss of carbon dioxide	-6.2
CN(C)CC(O)=COC(F)(F)F + Cl ⇌ CN(C)CC(O)(Cl)COC(F)(F)F	addition of hydrogen chloride to the C=C bond	-15.1
CN(C)CC(O)=COC(F)(F)F + C=CC=C ⇌ CN(C)CC1(O)CC=CCC1OC(F)(F)F	Diels-Alder reaction with 1,3-butadiene	-40.9
CC(=S)OCC(F)F + C ⇌ CCOC(C)=S + FCF	exchange of groups with methane	4.9
CC(=S)OCC(F)F + ClCl ⇌ FC(F)COC(=S)CCl + Cl	chlorination of a saturated carbon	-23.6
CSc1ncccc1C(C)=O + O[N+](=O)[O-] ⇌ CSc1nccc([N+](=O)[O-])c1C(C)=O + O	nitration of the aromatic ring with nitric acid	-24.9
CSc1ncccc1C(C)=O + C ⇌ CC=O + CSc1ncccc1C	exchange of groups with methane	5.0
NCCNC(=O)OCN + ClCl ⇌ NCOC(=O)NC(Cl)CN + Cl	chlorination of a saturated carbon	-31.8
NCCNC(=O)OCN + C ⇌ CCN + CNC(=O)OCN	exchange of groups with methane	5.4